**Bond dissociation enthalpies of C#Cc1cnncn1 (calculated, gas phase, 298.15 K, ±0.5 kcal/mol)**

{"bond": "C-H", "radicals_formed": "[C]#Cc1cnncn1 + [H]", "bond_dissociation_enthalpy_kcal_per_mol": 134.2}
{"bond": "C-C", "radicals_formed": "[C]#C + [c]1cnncn1", "bond_dissociation_enthalpy_kcal_per_mol": 130.5}
{"bond": "C-H", "radicals_formed": "C#Cc1cnn[c]n1 + [H]", "bond_dissociation_enthalpy_kcal_per_mol": 110.3}
{"bond": "C-H", "radicals_formed": "C#Cc1[c]nncn1 + [H]", "bond_dissociation_enthalpy_kcal_per_mol": 109.6}